Electron affinities of radicals (calculated, gas phase, 298.15 K, from a machine-learned potential, ±2 kJ/mol):

{"radical": "CC(=O)OCNS(=O)(=O)[CH]N(C)C", "anion": "CC(=O)OCNS(=O)(=O)[CH-]N(C)C", "electron_affinity_kj_per_mol": 154.1}
{"radical": "CC(=O)OCNS(=O)(=O)[CH]N", "anion": "CC(=O)OCNS(=O)(=O)[CH-]N", "electron_affinity_kj_per_mol": 164.9}
{"radical": "CC(=O)OCNS(=O)(=O)[CH]Cc1ccccc1", "anion": "CC(=O)OCNS(=O)(=O)[CH-]Cc1ccccc1", "electron_affinity_kj_per_mol": 219.5}
{"radical": "CC(=O)O[CH]S(=O)(=O)NCOC(C)=O", "anion": "CC(=O)O[CH-]S(=O)(=O)NCOC(C)=O", "electron_affinity_kj_per_mol": 219.9}
{"radical": "[CH2]C(=O)OCNS(=O)(=O)CS(C)(=O)=O", "anion": "[CH2-]C(=O)OCNS(=O)(=O)CS(C)(=O)=O", "electron_affinity_kj_per_mol": 236.6}
{"radical": "CC(=O)OCNS(=O)(=O)[CH]CO", "anion": "CC(=O)OCNS(=O)(=O)[CH-]CO", "electron_affinity_kj_per_mol": 237.0}
{"radical": "[CH2]C(=O)OCNS(=O)(=O)CN(C)C", "anion": "[CH2-]C(=O)OCNS(=O)(=O)CN(C)C", "electron_affinity_kj_per_mol": 245.8}
{"radical": "[CH2]C(=O)OCNS(=O)(=O)CN", "anion": "[CH2-]C(=O)OCNS(=O)(=O)CN", "electron_affinity_kj_per_mol": 247.3}
{"radical": "[CH2]C(=O)OCNS(=O)(=O)CCc1ccccc1", "anion": "[CH2-]C(=O)OCNS(=O)(=O)CCc1ccccc1", "electron_affinity_kj_per_mol": 251.6}
{"radical": "[CH2]C(=O)OCS(=O)(=O)NCOC(C)=O", "anion": "[CH2-]C(=O)OCS(=O)(=O)NCOC(C)=O", "electron_affinity_kj_per_mol": 261.1}
{"radical": "[CH2]C(=O)OCNS(=O)(=O)COC(C)=O", "anion": "[CH2-]C(=O)OCNS(=O)(=O)COC(C)=O", "electron_affinity_kj_per_mol": 261.6}
{"radical": "[CH2]C(=O)OCNS(=O)(=O)CCO", "anion": "[CH2-]C(=O)OCNS(=O)(=O)CCO", "electron_affinity_kj_per_mol": 266.0}
{"radical": "[CH2]S(=O)(=O)CS(=O)(=O)NCOC(C)=O", "anion": "[CH2-]S(=O)(=O)CS(=O)(=O)NCOC(C)=O", "electron_affinity_kj_per_mol": 288.5}
{"radical": "CC(=O)OC[N]S(=O)(=O)CN(C)C", "anion": "CC(=O)OC[N-]S(=O)(=O)CN(C)C", "electron_affinity_kj_per_mol": 335.4}
{"radical": "CC(=O)OC[N]S(=O)(=O)CCc1ccccc1", "anion": "CC(=O)OC[N-]S(=O)(=O)CCc1ccccc1", "electron_affinity_kj_per_mol": 340.1}
{"radical": "CC(=O)OCNS(=O)(=O)[CH]S(C)(=O)=O", "anion": "CC(=O)OCNS(=O)(=O)[CH-]S(C)(=O)=O", "electron_affinity_kj_per_mol": 345.3}
{"radical": "CC(=O)OC[N]S(=O)(=O)CN", "anion": "CC(=O)OC[N-]S(=O)(=O)CN", "electron_affinity_kj_per_mol": 350.2}
{"radical": "CC(=O)OC[N]S(=O)(=O)COC(C)=O", "anion": "CC(=O)OC[N-]S(=O)(=O)COC(C)=O", "electron_affinity_kj_per_mol": 366.7}
{"radical": "CC(=O)OC[N]S(=O)(=O)CCO", "anion": "CC(=O)OC[N-]S(=O)(=O)CCO", "electron_affinity_kj_per_mol": 371.8}
{"radical": "CC(=O)OC[N]S(=O)(=O)CS(C)(=O)=O", "anion": "CC(=O)OC[N-]S(=O)(=O)CS(C)(=O)=O", "electron_affinity_kj_per_mol": 405.7}